## Computed conformers (isolated molecules, atoms numbered as in the SMILES, hydrogens last, ±0.1 kcal/mol)

### CN[C@H]1CCC[C@H]([C@H](C)c2cnoc2)CC[C@H]1N

| conformer | shape | energy above the lowest (kcal/mol) |
| --- | --- | --- |
| 1 | C1-N2-C3-C4 74°; C6-C7-C8-C9 176°; C7-C8-C10-C11 60°; C16-C17-N18-H42 -170°; hydrogen bond N2-H···N18 2.25 Å | 0.00 |
| 2 | C1-N2-C3-C4 157°; C6-C7-C8-C9 -71°; C7-C8-C10-C11 -59°; C16-C17-N18-H42 55° | 0.31 |
| 3 | C1-N2-C3-C4 82°; C6-C7-C8-C9 -69°; C7-C8-C10-C11 -57°; C16-C17-N18-H42 -161° | 0.60 |
| 4 | C1-N2-C3-C4 155°; C6-C7-C8-C9 -69°; C7-C8-C10-C11 115°; C16-C17-N18-H42 57° | 1.25 |

### CN[C@H]1CCC[C@@H]([C@H](C)c2cnoc2)CC[C@H]1N

| conformer | shape | energy above the lowest (kcal/mol) |
| --- | --- | --- |
| 1 | C1-N2-C3-C4 58°; C6-C7-C8-C9 -168°; C7-C8-C10-C11 88°; C16-C17-N18-H42 70° | 0.00 |
| 2 | C1-N2-C3-C4 58°; C6-C7-C8-C9 -53°; C7-C8-C10-C11 -121°; C16-C17-N18-H42 70° | 0.12 |
| 3 | C1-N2-C3-C4 67°; C6-C7-C8-C9 -63°; C7-C8-C10-C11 -90°; C16-C17-N18-H42 70° | 0.69 |
| 4 | C1-N2-C3-C4 76°; C6-C7-C8-C9 -173°; C7-C8-C10-C11 -81°; C16-C17-N18-H42 -47° | 0.93 |
| 5 | C1-N2-C3-C4 155°; C6-C7-C8-C9 -52°; C7-C8-C10-C11 -132°; C16-C17-N18-H42 -52° | 1.39 |

### CN[C@H]1CCC[C@H]([C@H](CC(F)F)c2ccc(C)c(C(F)F)c2)N1

| conformer | shape | energy above the lowest (kcal/mol) |
| --- | --- | --- |
| 1 | C1-N2-C3-C4 174°; C6-C7-C8-C9 -62°; C7-C8-C9-C10 176°; C8-C9-C10-F11 -178°; C7-C8-C13-C14 -88°; N2 on C3 axial; C8 on C7 equatorial | 0.00 |
| 2 | C1-N2-C3-C4 171°; C6-C7-C8-C9 67°; C7-C8-C9-C10 168°; C8-C9-C10-F11 -63°; C7-C8-C13-C14 82°; N2 on C3 axial; C8 on C7 equatorial | 1.84 |
| 3 | C1-N2-C3-C4 67°; C6-C7-C8-C9 175°; C7-C8-C9-C10 78°; C8-C9-C10-F11 55°; C7-C8-C13-C14 66°; N2 on C3 equatorial; C8 on C7 axial | 2.12 |
| 4 | C1-N2-C3-C4 69°; C6-C7-C8-C9 -170°; C7-C8-C9-C10 -69°; C8-C9-C10-F11 -179°; C7-C8-C13-C14 47°; N2 on C3 axial; C8 on C7 equatorial | 3.82 |
| 5 | C1-N2-C3-C4 171°; C6-C7-C8-C9 69°; C7-C8-C9-C10 161°; C8-C9-C10-F11 71°; C7-C8-C13-C14 83°; N2 on C3 axial; C8 on C7 equatorial | 3.98 |